Conformers, computed (isolated molecules, atoms numbered as in the SMILES, hydrogens last, ±0.4 kJ/mol)

CSCN(CCN)c1nc([C@@H](S)[C@H](C#CC(N)=O)B(O)O)ns1:

conformer  shape                                                                                                                       relative energy (kJ/mol)
1          C1-S2-C3-N4 62°; S2-C3-N4-C5 70°; C3-N4-C5-C6 85°; N4-C5-C6-N7 59°; C5-C6-N7-H33 -66°                                       0.00
2          C1-S2-C3-N4 65°; S2-C3-N4-C5 71°; C3-N4-C5-C6 94°; N4-C5-C6-N7 -180°; C5-C6-N7-H33 -169°                                    5.33
3          C1-S2-C3-N4 -177°; S2-C3-N4-C5 85°; C3-N4-C5-C6 98°; N4-C5-C6-N7 -65°; C5-C6-N7-H33 161°; hydrogen bond O20-H···N9 1.75 Å   17.16
4          C1-S2-C3-N4 60°; S2-C3-N4-C5 59°; C3-N4-C5-C6 57°; N4-C5-C6-N7 62°; C5-C6-N7-H33 -57°                                       18.20
5          C1-S2-C3-N4 62°; S2-C3-N4-C5 -108°; C3-N4-C5-C6 -90°; N4-C5-C6-N7 -178°; C5-C6-N7-H33 61°; hydrogen bond O21-H···N9 2.08 Å  25.20

CSCN(CO)c1nn[nH]c1NN:

conformer  shape                                                                                                                        relative energy (kJ/mol)
1          C1-S2-C3-N4 61°; S2-C3-N4-C5 -126°; C3-N4-C5-O6 -68°; N4-C5-O6-H21 -68°; C3-N4-C7-N8 123°; hydrogen bond O6-H···N8 2.17 Å    0.00
2          C1-S2-C3-N4 152°; S2-C3-N4-C5 151°; C3-N4-C5-O6 59°; N4-C5-O6-H21 60°; C3-N4-C7-N8 -88°; hydrogen bond O6-H···N8 2.13 Å      4.27
3          C1-S2-C3-N4 -172°; S2-C3-N4-C5 -113°; C3-N4-C5-O6 -70°; N4-C5-O6-H21 -69°; C3-N4-C7-N8 128°; hydrogen bond O6-H···N8 2.22 Å  6.00
4          C1-S2-C3-N4 76°; S2-C3-N4-C5 57°; C3-N4-C5-O6 149°; N4-C5-O6-H21 -48°; C3-N4-C7-N8 -32°; hydrogen bond N12-H···O6 2.00 Å     10.91